**Calculated binding of pairs of molecules (isolated molecules, best geometry found, against the relaxed molecules far apart, from a machine-learned potential, ±0.4 kJ/mol)**

| pair | interaction energy (kJ/mol) | closest contact |
| --- | --- | --- |
| furan (c1ccoc1) with indole (c1ccc2[nH]ccc2c1) | -20 | C···H 2.53 Å |